Calculated positions (Å), a relaxed molecule. Atoms in no particular order

atom	x (Å)	y (Å)	z (Å)
O1	2.712	0.927	-0.101
H2	-0.302	1.969	-1.080
O3	1.747	-1.292	0.165
H4	0.471	-2.439	-1.016
H5	-2.691	2.013	-0.354
C6	0.780	-2.329	0.025
C7	-2.055	1.152	-0.126
H8	-2.336	0.784	0.860
C9	-0.617	1.641	-0.084
H10	3.583	-0.007	1.531
O11	0.237	0.600	0.386
H12	-0.518	2.487	0.595
C13	3.106	0.935	1.275
P14	1.438	0.100	-0.608
C15	-2.262	0.086	-1.155
C16	-2.699	-1.143	-0.890
H17	-0.097	-2.111	0.632
H18	1.246	-3.249	0.363
H19	-2.941	-1.445	0.121
H20	-2.020	0.352	-2.180
H21	-2.831	-1.876	-1.673
H22	2.242	1.091	1.919
H23	3.808	1.753	1.393

SMILES: C=CCCOP(OC)OC